## Conformers (computed, gas phase, atoms numbered as in the SMILES, hydrogens last, from a machine-learned potential, ±0.4 kJ/mol)

### CCc1cc(C(=O)OC)c(C(F)(F)F)o1

conformer: shape | relative energy (kJ/mol)
- 1: C1-C2-C3-C4 -1°; C4-C5-C6-O7 -4°; C5-C6-O8-C9 179°; C5-C10-C11-F12 62° | 0.0
- 2: C1-C2-C3-C4 117°; C4-C5-C6-O7 2°; C5-C6-O8-C9 180°; C5-C10-C11-F12 59° | 0.3
- 3: C1-C2-C3-C4 116°; C4-C5-C6-O7 179°; C5-C6-O8-C9 -180°; C5-C10-C11-F12 61° | 2.8

### COCC(C)(C)C(C)C

- 1: C1-O2-C3-C4 179°; O2-C3-C4-C5 176°; C3-C4-C7-C8 173° | 0.0
- 2: C1-O2-C3-C4 -178°; O2-C3-C4-C5 -179°; C3-C4-C7-C8 -44° | 3.7
- 3: C1-O2-C3-C4 180°; O2-C3-C4-C5 -55°; C3-C4-C7-C8 -59° | 3.9
- 4: C1-O2-C3-C4 -179°; O2-C3-C4-C5 -59°; C3-C4-C7-C8 63° | 5.1
- 5: C1-O2-C3-C4 179°; O2-C3-C4-C5 -164°; C3-C4-C7-C8 -55° | 7.5

### CS[C@@]1(C#N)Cc2ncnc(C(C)(C)C)c2[C@@]1(C=O)OC(F)(F)F

- 1: C1-S2-C3-C4 -54°; N10-C11-C12-C13 -21°; C16-C17-C18-O19 -43°; C16-C17-O20-C21 -170°; C17-O20-C21-F22 -151° | 0.0
- 2: C1-S2-C3-C4 55°; N10-C11-C12-C13 -179°; C16-C17-C18-O19 152°; C16-C17-O20-C21 33°; C17-O20-C21-F22 164° | 2.7
- 3: C1-S2-C3-C4 -174°; N10-C11-C12-C13 -22°; C16-C17-C18-O19 -40°; C16-C17-O20-C21 -171°; C17-O20-C21-F22 -150° | 3.7
- 4: C1-S2-C3-C4 -53°; N10-C11-C12-C13 99°; C16-C17-C18-O19 122°; C16-C17-O20-C21 -174°; C17-O20-C21-F22 -137° | 7.4